# Enthalpies of isomers of C6H11NO2 (calculated, isolated molecules, 298.15 K, ±0.4 kcal/mol)

| isomer | ΔH relative to the lowest isomer listed (kcal/mol) |
| --- | --- |
| NCC/C=C\CC(=O)O | 0.0 |
| CC(=O)C/N=C/CCO | 16.7 |
| NC(=O)C/C=C/CCO | 1.6 |
| CO/C(C)=N/C[C@@H]1CO1 | 41.2 |
| C/N=C(\C[C@@H]1CO1)OC | 44.7 |
| CCC/C=C/C[N+](=O)[O-] | 72.0 |